Computed effects of one substituent (gas phase):

**Length of the C-C bond**

substituent    molecule                        length of the C-C bond (Å)
benzyl         O=C(CCc1ccccc1)Nc1cccc(S)c1     1.514
hydroxymethyl  O=C(CCO)Nc1cccc(S)c1            1.517
hydroxy        O=C(CO)Nc1cccc(S)c1             1.518
methyl         CCC(=O)Nc1cccc(S)c1             1.519
cyclopropyl    O=C(CC1CC1)Nc1cccc(S)c1         1.521
aminomethyl    NCCC(=O)Nc1cccc(S)c1            1.522
chloro         O=C(CCl)Nc1cccc(S)c1            1.522
amino          NCC(=O)Nc1cccc(S)c1             1.525
acetamido      CC(=O)NCC(=O)Nc1cccc(S)c1       1.528
carbamoyl      NC(=O)CC(=O)Nc1cccc(S)c1        1.529
ethynyl        C#CCC(=O)Nc1cccc(S)c1           1.530
nitro          O=C(C[N+](=O)[O-])Nc1cccc(S)c1  1.533

**Length of the C-N bond**

substituent      molecule                         length of the C-N bond (Å)
2-oxopropyl      C=NC(=O)CCC(C)=O                 1.405
carboxymethyl    C=NC(=O)CCC(=O)O                 1.405
carboxy          C=NC(=O)CC(=O)O                  1.405
2-thienyl        C=NC(=O)Cc1cccs1                 1.406
formyl           C=NC(=O)CC=O                     1.406
phenyl           C=NC(=O)Cc1ccccc1                1.407
trifluoromethyl  C=NC(=O)CC(F)(F)F                1.407
4-nitrophenyl    C=NC(=O)Cc1ccc([N+](=O)[O-])cc1  1.409
amino            C=NC(=O)CN                       1.417
allyl            C=CCCC(=O)N=C                    1.418
isopropyl        C=NC(=O)CC(C)C                   1.421
cyclopropyl      C=NC(=O)CC1CC1                   1.422

**Length of the C=S bond**

substituent       molecule               length of the C=S bond (Å)
trifluoromethoxy  CC(C)NC(=S)NOC(F)(F)F  1.653
acetoxy           CC(=O)ONC(=S)NC(C)C    1.655
bromo             CC(C)NC(=S)NBr         1.660
H                 CC(C)NC(N)=S           1.662
cyanomethyl       CC(C)NC(=S)NCC#N       1.662
vinyl             C=CNC(=S)NC(C)C        1.665
aminomethyl       CC(C)NC(=S)NCN         1.668